## Calculated isomers of C12H12F2O2 (isolated molecules, 298.15 K, ±0.011 eV)

{"isomer": "C=C[C@@H](O/C=C/Oc1ccccc1)C(F)F", "relative_enthalpy_ev": 0.037}
{"isomer": "C=C[C@@H](O/C=C\\Oc1ccccc1)C(F)F", "relative_enthalpy_ev": 0.000}